Reaction thermochemistry (calculated, gas phase, 298.15 K, ±0.02 eV)

reaction	ΔH (eV)
COC(C)(O)CCO -> COC(C)=CCO + water, O	0.761
CSC(C)(N)C#N + hydrogen peroxide, OO -> CS(=O)C(C)(N)C#N + water, O	-2.317
C#Cc1nc(C=C)cs1 + chlorine, ClCl -> C#Cc1nc(C=C)c(Cl)s1 + hydrogen chloride, Cl	-1.070
CC=C=CC(C)C + chlorine, ClCl -> CC=C=CC(C)CCl + hydrogen chloride, Cl	-1.224
O=[N+]([O-])C1CCO1 + chlorine, ClCl -> O=[N+]([O-])C1OCC1Cl + hydrogen chloride, Cl	-1.140
C=CBCS(C)=O + hydrogen chloride, Cl -> CS(=O)CBCCCl	-0.548
NC1CCCC(Cl)N1 -> NC1CCC=CN1 + hydrogen chloride, Cl	0.720
CC(=O)C1CC1CO + methylamine, CN -> CN=C(C)C1CC1CO + water, O	0.022
FCN1C=CNC=C1 + water, O -> OC1CN(CF)C=CN1	-0.665
CSc1coc(Cl)n1 + chlorine, ClCl -> CSc1nc(Cl)oc1Cl + hydrogen chloride, Cl	-1.057
C=CC1CCCC1CC + chlorine, ClCl -> C=CC1CCCC1(Cl)CC + hydrogen chloride, Cl	-1.470